# Computed reaction thermochemistry (isolated molecules, 298.15 K, ±0.7 kcal/mol)

| reaction | heat of reaction (kcal/mol) |
| --- | --- |
| COC(=O)C1CCC(N(C)C)C(C(C)(C)C)C1 + water (O) -> CN(C)C1CCC(C(=O)O)CC1C(C)(C)C + methanol (CO) | 4.9 |
| ethane (CC) + CC(C)C1CC(C(=O)O)CCC1N(C)C -> CN(C)C1CCC(C(=O)O)CC1C(C)(C)C + methane (C) | -1.4 |
| CN(C)C1CC(Cl)C(C(=O)O)CC1C(C)(C)C + hydrogen chloride (Cl) -> CN(C)C1CCC(C(=O)O)CC1C(C)(C)C + chlorine (ClCl) | 31.1 |
| isobutane (CC(C)C) + CC1CC(C(=O)O)CCC1N(C)C -> CN(C)C1CCC(C(=O)O)CC1C(C)(C)C + methane (C) | 0.2 |
| CNC(=O)C1CCC(N(C)C)C(C(C)(C)C)C1 + water (O) -> CN(C)C1CCC(C(=O)O)CC1C(C)(C)C + methylamine (CN) | 5.4 |
| CN(C)C1CCCCC1C(C)(C)C + carbon dioxide (O=C=O) -> CN(C)C1CCC(C(=O)O)CC1C(C)(C)C | 5.0 |
| CN(C)C1CCC(C(=O)O)CC1(Cl)C(C)(C)C + hydrogen chloride (Cl) -> CN(C)C1CCC(C(=O)O)CC1C(C)(C)C + chlorine (ClCl) | 30.3 |
| C=CC(OCCCO)P(C)C -> C=CC(OC=CCO)P(C)C + hydrogen ([H][H]) | 28.8 |
| C=CC(OCC(O)CO)P(C)C -> C=CC(OC=CCO)P(C)C + water (O) | 10.0 |
| C=CC(OC(O)CCO)P(C)C -> C=CC(OC=CCO)P(C)C + water (O) | 16.2 |
| C=CC(OC1CC=CCC1CO)P(C)C -> C=CC(OC=CCO)P(C)C + 1,3-butadiene (C=CC=C) | 39.0 |
| CP(C)C(CCBr)OC=CCO -> C=CC(OC=CCO)P(C)C + hydrogen bromide (Br) | 15.8 |
| C=CC(OCC(Cl)CO)P(C)C -> C=CC(OC=CCO)P(C)C + hydrogen chloride (Cl) | 13.9 |
| ethylene (C=C) + CC(OC=CCO)P(C)C -> C=CC(OC=CCO)P(C)C + methane (C) | -5.5 |
| CP(C)C(OC=CCO)C(Br)CBr -> C=CC(OC=CCO)P(C)C + bromine (BrBr) | 25.2 |
| C#CCc1ccc(CC=C)cc1Cl + hydrogen chloride (Cl) -> C#CCc1ccc(CC=C)cc1 + chlorine (ClCl) | 30.8 |
| C#CCc1ccc(CCC)cc1 -> C#CCc1ccc(CC=C)cc1 + hydrogen ([H][H]) | 30.8 |
| C#CCc1ccc(CC=C)cc1[N+](=O)[O-] + water (O) -> C#CCc1ccc(CC=C)cc1 + nitric acid (O[N+](=O)[O-]) | 29.1 |
| C#CCc1ccc(C(Cl)C=C)cc1 + hydrogen chloride (Cl) -> C#CCc1ccc(CC=C)cc1 + chlorine (ClCl) | 28.7 |
| C#CCc1ccc(CCCCl)cc1 -> C#CCc1ccc(CC=C)cc1 + hydrogen chloride (Cl) | 16.4 |
| C#CCc1ccc(CC=C)c(Cl)c1 + hydrogen chloride (Cl) -> C#CCc1ccc(CC=C)cc1 + chlorine (ClCl) | 29.7 |
| C#CCc1ccc(CC(C)Br)cc1 -> C#CCc1ccc(CC=C)cc1 + hydrogen bromide (Br) | 20.1 |
| C#CCc1ccc(CC)cc1 + ethylene (C=C) -> C#CCc1ccc(CC=C)cc1 + methane (C) | -4.6 |
| CC(Br)c1cnc(C(=O)O)cn1 -> C=Cc1cnc(C(=O)O)cn1 + hydrogen bromide (Br) | 14.9 |
| C=Cc1cnc(C(=O)O)c([N+](=O)[O-])n1 + water (O) -> C=Cc1cnc(C(=O)O)cn1 + nitric acid (O[N+](=O)[O-]) | 20.1 |
| CC(O)c1cnc(C(=O)O)cn1 -> C=Cc1cnc(C(=O)O)cn1 + water (O) | 10.1 |
| C=Cc1cnccn1 + carbon dioxide (O=C=O) -> C=Cc1cnc(C(=O)O)cn1 | 4.6 |
| CCc1cnc(C(=O)O)cn1 -> C=Cc1cnc(C(=O)O)cn1 + hydrogen ([H][H]) | 28.7 |
| CC(Cl)c1cnc(C(=O)O)cn1 -> C=Cc1cnc(C(=O)O)cn1 + hydrogen chloride (Cl) | 13.0 |
| O=C(O)c1cnc(C2CC=CCC2)cn1 -> C=Cc1cnc(C(=O)O)cn1 + 1,3-butadiene (C=CC=C) | 38.3 |
| O=C(O)c1cnc(CCCl)cn1 -> C=Cc1cnc(C(=O)O)cn1 + hydrogen chloride (Cl) | 13.1 |
| ClC1CCCCCC1 + hydrogen chloride (Cl) -> C1CCCCCC1 + chlorine (ClCl) | 32.5 |
| CN(C)c1coc([N+](=O)[O-])c1N(C)C + water (O) -> CN(C)c1cocc1N(C)C + nitric acid (O[N+](=O)[O-]) | 23.9 |
| CN(C)c1cocc1N(C)CCl + hydrogen chloride (Cl) -> CN(C)c1cocc1N(C)C + chlorine (ClCl) | 33.5 |
| CN(C)c1coc(Cl)c1N(C)C + hydrogen chloride (Cl) -> CN(C)c1cocc1N(C)C + chlorine (ClCl) | 25.0 |
| CC(=N)OC(CCBr)C(F)(F)F -> C=CC(OC(C)=N)C(F)(F)F + hydrogen bromide (Br) | 18.5 |
| propene (C=CC) + CC(=N)OCC(F)(F)F -> C=CC(OC(C)=N)C(F)(F)F + methane (C) | -3.3 |
| CC(=N)OC(C(Br)CBr)C(F)(F)F -> C=CC(OC(C)=N)C(F)(F)F + bromine (BrBr) | 26.1 |
| CC(=N)OC(C1CC=CCC1)C(F)(F)F -> C=CC(OC(C)=N)C(F)(F)F + 1,3-butadiene (C=CC=C) | 40.7 |
| C=CC(OC(C)N)C(F)(F)F -> C=CC(OC(C)=N)C(F)(F)F + hydrogen ([H][H]) | 14.2 |
| C=CC(OC(=N)CCl)C(F)(F)F + hydrogen chloride (Cl) -> C=CC(OC(C)=N)C(F)(F)F + chlorine (ClCl) | 25.3 |
| CC(=N)OC(CCO)C(F)(F)F -> C=CC(OC(C)=N)C(F)(F)F + water (O) | 10.5 |
| CC(=N)OC(CCCl)C(F)(F)F -> C=CC(OC(C)=N)C(F)(F)F + hydrogen chloride (Cl) | 16.3 |
| O=[N+]([O-])c1nc(OCCl)cs1 + hydrogen chloride (Cl) -> COc1csc([N+](=O)[O-])n1 + chlorine (ClCl) | 29.0 |
| COc1nc([N+](=O)[O-])sc1Cl + hydrogen chloride (Cl) -> COc1csc([N+](=O)[O-])n1 + chlorine (ClCl) | 23.3 |
| COc1nc([N+](=O)[O-])sc1[N+](=O)[O-] + water (O) -> COc1csc([N+](=O)[O-])n1 + nitric acid (O[N+](=O)[O-]) | 20.9 |
| COc1csc(N)n1 + 2 water (O) -> COc1csc([N+](=O)[O-])n1 + 3 hydrogen ([H][H]) | 117.9 |